Geometry (calculated, isolated molecules, Å, at the energy minimum):

**N#Cc1ccccc1S(=O)(=O)[C@H]1CNCO1, C10H10N2O3S**

Rotational constants (GHz): 0.856, 0.445, 0.355

26
N#Cc1ccccc1S(=O)(=O)[C@H]1CNCO1
C 0.377 -2.838 0.133
C 1.089 1.180 0.747
H 1.404 -2.762 0.477
C -0.068 1.334 -0.031
H -1.834 2.466 -0.392
H 2.215 1.947 2.394
C 2.053 0.138 0.532
H -0.155 -3.640 0.642
H -1.800 -3.107 -1.403
O -0.310 -1.593 0.481
S -0.443 0.262 -1.393
C -1.000 -2.396 -1.608
H -1.406 4.051 1.477
H 0.624 3.780 2.871
C -0.961 2.362 0.235
N 0.291 -2.987 -1.286
O 0.792 -0.074 -2.042
C 0.428 3.097 2.057
C -0.712 3.247 1.279
O -1.516 0.855 -2.138
H -2.120 -0.978 -0.298
H 1.015 -2.423 -1.717
N 2.872 -0.675 0.444
C 1.325 2.070 1.794
C -1.106 -1.231 -0.606
H -1.054 -2.085 -2.648

**C#CCOc1cccc(O)c1, C9H8O2**

Rotational constants (GHz): 1.835, 0.794, 0.605

19
C#CCOc1cccc(O)c1
C -3.410 0.265 -1.187
H 3.219 -1.470 -0.643
H 3.500 0.972 -0.320
H -0.939 -1.117 0.258
C 1.121 -1.414 -0.191
H -2.620 1.831 1.487
H 1.706 -3.178 -0.607
C 0.198 0.730 0.344
C -2.801 0.611 -0.207
H 1.556 2.382 0.315
C 0.021 -0.635 0.163
O 0.885 -2.748 -0.357
O -0.800 1.587 0.705
C 2.375 -0.851 -0.367
C 2.526 0.522 -0.186
C -2.072 1.035 0.991
H -1.976 0.199 1.687
H -3.942 -0.039 -2.054
C 1.452 1.318 0.167

**C(=CC1CC1)=C[C@H]1CO1, C8H10O**

Rotational constants (GHz): 6.747, 0.543, 0.533

19
C(=CC1CC1)=C[C@H]1CO1
H 2.410 1.101 -0.197
C -0.188 0.645 0.187
C 0.562 1.443 0.906
C -1.285 -2.547 -1.406
O 2.847 1.737 1.781
H -2.822 -2.973 0.142
H 2.057 3.688 1.496
C 1.996 1.666 0.629
H -0.842 -3.526 -1.316
C -1.121 -1.596 -0.247
H -3.225 -1.572 -0.950
H -1.255 -2.121 -2.398
C -0.931 -0.159 -0.532
C -2.463 -2.218 -0.540
H 3.512 3.262 0.457
H -1.452 0.244 -1.396
H 0.143 1.973 1.756
C 2.646 2.921 1.010
H -0.590 -1.968 0.616

**CC[C@H]1CC[C@H](C(C)C)C[C@H]1C(=O)O, C12H22O2**

Rotational constants (GHz): 1.059, 0.454, 0.382

36
CC[C@H]1CC[C@H](C(C)C)C[C@H]1C(=O)O
C 0.254 -2.259 2.633
C -0.659 0.591 1.569
H 1.388 -0.882 0.560
C -0.960 -1.933 1.768
C 0.491 -0.888 -0.065
H -1.642 -3.989 1.693
H -0.800 -0.828 -3.693
C -0.742 -0.739 0.824
H 0.615 -1.389 3.180
H 1.585 0.141 -1.584
H -0.632 -3.528 0.329
C -0.431 0.128 -2.132
H -2.304 -2.969 0.413
H -0.233 2.876 -1.879
H 1.947 3.699 -2.842
H -1.533 0.707 2.215
O -1.503 0.678 -2.172
H 2.823 2.671 -1.711
C -1.412 -3.174 1.006
H -1.776 -1.643 2.438
H 1.534 1.630 0.253
H -1.484 1.831 0.017
H -1.624 -0.690 0.174
C 0.632 0.269 -1.071
H 1.076 -2.644 2.027
C 0.696 2.817 -1.311
C 0.620 1.627 -0.356
H 0.482 -1.836 -0.605
C 1.887 2.780 -2.261
C -0.565 1.764 0.600
H 0.220 0.589 2.221
H -0.462 2.701 1.152
O -0.055 -0.762 -3.081
H 0.001 -3.028 3.363
H 1.818 1.953 -2.968
H 0.747 3.726 -0.707